Enthalpies of homolysis, computed (gas phase, 298.15 K, machine-learned potential, ±0.6 kcal/mol):

COc1cccc(S(=O)(=O)NCO)c1

bond: radicals formed; enthalpy of homolysis (kcal/mol)
- C-O: [CH3] (methyl radical) + [O]c1cccc(S(=O)(=O)NCO)c1; 67.7
- N-S: COc1cccc([S](=O)=O)c1 + [NH]CO; 75.7
- C-S: COc1c[c]ccc1 + O=[S](=O)NCO; 87.4
- C-N: COc1cccc(S([NH])(=O)=O)c1 + [CH2]O; 92.1
- C-O: [CH2]NS(=O)(=O)c1cccc(OC)c1 + [OH] (hydroxyl radical); 95.2
- C-H: COc1cccc(S(=O)(=O)N[CH]O)c1 + [H] (hydrogen atom); 95.3
- C-H: [CH2]Oc1cccc(S(=O)(=O)NCO)c1 + [H] (hydrogen atom); 98.5
- C-O: C[O] (methoxy radical) + O=S(=O)(NCO)c1c[c]ccc1; 103.0
- N-H: COc1cccc(S(=O)(=O)[N]CO)c1 + [H] (hydrogen atom); 105.9
- O-H: COc1cccc(S(=O)(=O)NC[O])c1 + [H] (hydrogen atom); 107.8
- C-H: COc1c[c]cc(S(=O)(=O)NCO)c1 + [H] (hydrogen atom); 113.3
- C-H: COc1[c]ccc(S(=O)(=O)NCO)c1 + [H] (hydrogen atom); 113.7
- C-H: COc1[c]c(S(=O)(=O)NCO)ccc1 + [H] (hydrogen atom); 114.6
- C-H: COc1cc[c]c(S(=O)(=O)NCO)c1 + [H] (hydrogen atom); 115.6

COc1cccc(S(=O)(=O)NCOC(C)=O)c1

- C-O: [CH3] (methyl radical) + CC(=O)OCNS(=O)(=O)c1cccc([O])c1; 65.1
- N-S: COc1cccc([S](=O)=O)c1 + CC(=O)OC[NH]; 75.3
- C-S: COc1c[c]ccc1 + CC(=O)OCN[S](=O)=O; 84.6
- C-O: [CH2]NS(=O)(=O)c1cccc(OC)c1 + CC([O])=O; 87.0
- C-N: COc1cccc(S([NH])(=O)=O)c1 + [CH2]OC(C)=O; 91.9
- C-C: COc1cccc(S(=O)(=O)NCO[C]=O)c1 + [CH3] (methyl radical); 95.5
- C-H: [CH2]C(=O)OCNS(=O)(=O)c1cccc(OC)c1 + [H] (hydrogen atom); 97.4
- C-H: COc1cccc(S(=O)(=O)N[CH]OC(C)=O)c1 + [H] (hydrogen atom); 98.0
- C-H: [CH2]Oc1cccc(S(=O)(=O)NCOC(C)=O)c1 + [H] (hydrogen atom); 98.6
- C-O: COc1cccc(S(=O)(=O)NC[O])c1 + C[C]=O (acetyl radical); 99.6
- C-O: C[O] (methoxy radical) + CC(=O)OCNS(=O)(=O)c1c[c]ccc1; 100.1
- N-H: COc1cccc(S(=O)(=O)[N]COC(C)=O)c1 + [H] (hydrogen atom); 105.5
- C-H: COc1c[c]cc(S(=O)(=O)NCOC(C)=O)c1 + [H] (hydrogen atom); 110.2
- C-H: COc1[c]c(S(=O)(=O)NCOC(C)=O)ccc1 + [H] (hydrogen atom); 111.8
- C-H: COc1[c]ccc(S(=O)(=O)NCOC(C)=O)c1 + [H] (hydrogen atom); 112.0
- C-H: COc1cc[c]c(S(=O)(=O)NCOC(C)=O)c1 + [H] (hydrogen atom); 113.3

COc1cccc(S(=O)(=O)NCSC)c1

- C-O: [CH3] (methyl radical) + CSCNS(=O)(=O)c1cccc([O])c1; 67.8
- C-S: [CH2]NS(=O)(=O)c1cccc(OC)c1 + C[S]; 69.0
- N-S: COc1cccc([S](=O)=O)c1 + CSC[NH]; 74.0
- C-S: COc1cccc(S(=O)(=O)NC[S])c1 + [CH3] (methyl radical); 75.6
- C-N: COc1cccc(S([NH])(=O)=O)c1 + [CH2]SC; 82.4
- C-S: COc1c[c]ccc1 + CSCN[S](=O)=O; 85.8
- C-H: COc1cccc(S(=O)(=O)N[CH]SC)c1 + [H] (hydrogen atom); 91.1
- C-H: [CH2]SCNS(=O)(=O)c1cccc(OC)c1 + [H] (hydrogen atom); 95.5
- C-H: [CH2]Oc1cccc(S(=O)(=O)NCSC)c1 + [H] (hydrogen atom); 98.3
- C-O: C[O] (methoxy radical) + CSCNS(=O)(=O)c1c[c]ccc1; 102.9
- N-H: COc1cccc(S(=O)(=O)[N]CSC)c1 + [H] (hydrogen atom); 104.5
- C-H: COc1c[c]cc(S(=O)(=O)NCSC)c1 + [H] (hydrogen atom); 113.1
- C-H: COc1[c]ccc(S(=O)(=O)NCSC)c1 + [H] (hydrogen atom); 113.5
- C-H: COc1[c]c(S(=O)(=O)NCSC)ccc1 + [H] (hydrogen atom); 114.2
- C-H: COc1cc[c]c(S(=O)(=O)NCSC)c1 + [H] (hydrogen atom); 115.2